Computed enthalpies of isomers (gas phase, 298.15 K, ±0.9 kJ/mol)

C11H20ClNO3S2:

isomer: enthalpy above the lowest of these (kJ/mol)
- NS(=O)(=O)[C@@H]1CC[C@@H]2CC[C@H](Cl)C[C@@H](O)[C@H]2SC1: 0
- NS(=O)(=O)[C@@H]1CC[C@@H]2CC[C@H](Cl)C[C@H](O)[C@H]2SC1: 3
- NS(=O)(=O)[C@@H]1CC[C@@H]2CC[C@@H](Cl)C[C@H](O)[C@H]2SC1: 3
- NS(=O)(=O)[C@@H]1CC[C@@H]2CC[C@H](Cl)C[C@@H](O)[C@@H]2SC1: 6

C11H10F2S:

- C=C[C@@H](F)S/C=C/c1ccc(F)cc1: 0
- C=C[C@@H](F)S/C=C\c1ccc(F)cc1: 2

C8H12N2O:

- C#CC[C@@H]1C(=O)N[C@H]1N(C)C: 0
- C#CC[C@@H]1C(=O)N[C@@H]1N(C)C: 6

C8H12F3NO2S:

- FC(F)(F)O[C@@]12N[C@@H](S)CC[C@@H]1CCO2: 0
- FC(F)(F)O[C@@]12N[C@H](S)CC[C@@H]1CCO2: 9
- FC(F)(F)O[C@@]12N[C@H](S)CC[C@H]1CCO2: 9
- FC(F)(F)O[C@@]12N[C@@H](S)CC[C@H]1CCO2: 15

C3H4F2N2O2:

- O=[N+]([O-])[C@@H]1N[C@H]1C(F)F: 0
- O=[N+]([O-])[C@@H]1N[C@@H]1C(F)F: 11

C5H10O3:

- CO[C@@H]1O[C@H]1CCO: 0
- CO[C@@H]1O[C@@H]1CCO: 1